# Calculated electron affinities of radicals (isolated molecules, 298.15 K, ±0.5 kcal/mol)

| radical | anion | electron affinity (kcal/mol) |
| --- | --- | --- |
| [C]#CCOC(=O)NCF | [C-]#CCOC(=O)NCF | 78.4 |
| C#CCOC(=O)[N]CF | C#CCOC(=O)[N-]CF | 75.1 |